Bonds broken and formed (calculated, isolated molecules, 298.15 K, bond dissociation enthalpies in kJ/mol, from a machine-learned potential, ±2 kJ/mol):

CNS(=O)(=O)CCO + ammonia (N) -> methylamine (CN) + NS(=O)(=O)CCO
Broken: C-N in CNS(=O)(=O)CCO 367.1, N-H in ammonia (N) 448.6
Formed: C-N in methylamine (CN) 352.4, N-H in NS(=O)(=O)CCO 445.1
ΔH = 815.7 - 797.5 = 18.2 kJ/mol